# Reaction energies, calculated (gas phase, 298.15 K, ±0.03 eV)

reaction	type	ΔH (eV)	Gibbs energy of reaction (eV)
c1snc2c1CCC2 + chlorine, ClCl -> ClC1Cc2csnc2C1 + hydrogen chloride, Cl	chlorination of a saturated carbon	-1.306	-1.284
c1snc2c1CCC2 + chlorine, ClCl -> ClC1CCc2csnc21 + hydrogen chloride, Cl	chlorination of a saturated carbon	-1.260	-1.237
c1snc2c1CCC2 + chlorine, ClCl -> Clc1snc2c1CCC2 + hydrogen chloride, Cl	chlorination of the aromatic ring	-1.124	-1.110
c1snc2c1CCC2 + nitric acid, O[N+](=O)[O-] -> O=[N+]([O-])c1snc2c1CCC2 + water, O	nitration of the aromatic ring with nitric acid	-1.082	-1.032
c1snc2c1COCC2 + chlorine, ClCl -> Clc1snc2c1COCC2 + hydrogen chloride, Cl	chlorination of the aromatic ring	-1.131	-1.116
c1snc2c1COCC2 + chlorine, ClCl -> ClC1Cc2nscc2CO1 + hydrogen chloride, Cl	chlorination of a saturated carbon	-1.433	-1.405
c1snc2c1COCC2 + chlorine, ClCl -> ClC1OCCc2nscc21 + hydrogen chloride, Cl	chlorination of a saturated carbon	-1.446	-1.422
c1snc2c1COCC2 + nitric acid, O[N+](=O)[O-] -> O=[N+]([O-])c1snc2c1COCC2 + water, O	nitration of the aromatic ring with nitric acid	-1.082	-1.023
c1snc2c1NCC2 + chlorine, ClCl -> Clc1snc2c1NCC2 + hydrogen chloride, Cl	chlorination of the aromatic ring	-1.111	-1.099
c1snc2c1NCC2 + chlorine, ClCl -> ClC1Cc2nscc2N1 + hydrogen chloride, Cl	chlorination of a saturated carbon	-1.463	-1.440
c1snc2c1NCC2 + chlorine, ClCl -> ClC1CNc2csnc21 + hydrogen chloride, Cl	chlorination of a saturated carbon	-1.199	-1.178
c1snc2c1NCC2 + nitric acid, O[N+](=O)[O-] -> O=[N+]([O-])c1snc2c1NCC2 + water, O	nitration of the aromatic ring with nitric acid	-1.246	-1.194
c1snc2c1OCCC2 + chlorine, ClCl -> ClC1CCc2nscc2O1 + hydrogen chloride, Cl	chlorination of a saturated carbon	-1.413	-1.383
c1snc2c1OCCC2 + chlorine, ClCl -> ClC1CCOc2csnc21 + hydrogen chloride, Cl	chlorination of a saturated carbon	-1.256	-1.229
c1snc2c1OCCC2 + chlorine, ClCl -> Clc1snc2c1OCCC2 + hydrogen chloride, Cl	chlorination of the aromatic ring	-1.076	-1.062
c1snc2c1OCCC2 + nitric acid, O[N+](=O)[O-] -> O=[N+]([O-])c1snc2c1OCCC2 + water, O	nitration of the aromatic ring with nitric acid	-0.989	-0.938
C#CCC(N)CCO + chlorine, ClCl -> C#CCC(N)C(Cl)CO + hydrogen chloride, Cl	chlorination of a saturated carbon	-1.295	-1.266
C#CCC(N)CCO + hydrogen, [H][H] -> C=CCC(N)CCO	hydrogenation of the C#C bond to C=C	-1.723	-1.345
C#CCC(N)CCO + methane, C -> C#CCC(C)N + ethanol, CCO	exchange of groups with methane	0.188	0.074
C#CCC(N)CCO + chlorine, ClCl -> C#CC(Cl)C(N)CCO + hydrogen chloride, Cl	chlorination of a saturated carbon	-1.225	-1.193
CCc1ccc(C=O)o1 + nitric acid, O[N+](=O)[O-] -> CCc1cc([N+](=O)[O-])c(C=O)o1 + water, O	nitration of the aromatic ring with nitric acid	-1.046	-0.993
CCc1ccc(C=O)o1 + hydroxylamine, NO -> CCc1ccc(C=NO)o1 + water, O	oxime formation	-0.579	-0.508
CCc1ccc(C=O)o1 + chlorine, ClCl -> CCc1oc(C=O)cc1Cl + hydrogen chloride, Cl	chlorination of the aromatic ring	-1.137	-1.123
CCc1ccc(C=O)o1 + methane, C -> ethane, CC + Cc1ccc(C=O)o1	exchange of groups with methane	0.107	0.066
NC(=O)C1CCCCO1 + methane, C -> CC1CCCCO1 + formamide, NC=O	exchange of groups with methane	0.375	0.278
NC(=O)C1CCCCO1 + water, O -> ammonia, N + O=C(O)C1CCCCO1	hydrolysis of the C(=O)-N bond	0.171	0.182
NC(=O)C1CCCCO1 + chlorine, ClCl -> NC(=O)C1(Cl)CCCCO1 + hydrogen chloride, Cl	chlorination of a saturated carbon	-1.377	-1.342
NC(=O)C1CCCCO1 + chlorine, ClCl -> NC(=O)C1CC(Cl)CCO1 + hydrogen chloride, Cl	chlorination of a saturated carbon	-1.348	-1.318
CCCC=CS(C)(=O)=O + water, O -> CCCCC(O)S(C)(=O)=O	addition of water to the C=C bond	-0.521	-0.039
CCCC=CS(C)(=O)=O + bromine, BrBr -> CCCC(Br)C(Br)S(C)(=O)=O	addition of bromine to the C=C bond	-1.062	-0.551
CCCC=CS(C)(=O)=O + chlorine, ClCl -> CC(Cl)CC=CS(C)(=O)=O + hydrogen chloride, Cl	chlorination of a saturated carbon	-1.361	-1.325
CCCC=CS(C)(=O)=O + hydrogen chloride, Cl -> CCCC(Cl)CS(C)(=O)=O	addition of hydrogen chloride to the C=C bond	-0.692	-0.216
CCC(Br)[N+](=O)[O-] + chlorine, ClCl -> O=[N+]([O-])C(Br)CCCl + hydrogen chloride, Cl	chlorination of a saturated carbon	-1.177	-1.148
CCC(Br)[N+](=O)[O-] + methane, C -> propane, CCC + O=[N+]([O-])CBr	exchange of groups with methane	0.384	0.300
CCC(Br)[N+](=O)[O-] -> CC=C[N+](=O)[O-] + hydrogen bromide, Br	loss of hydrogen bromide	0.534	0.068
CCC(Br)[N+](=O)[O-] + chlorine, ClCl -> CC(Cl)C(Br)[N+](=O)[O-] + hydrogen chloride, Cl	chlorination of a saturated carbon	-1.196	-1.162
CNC1(C#N)CCSC1 + methane, C -> hydrogen cyanide, C#N + CNC1(C)CCSC1	exchange of groups with methane	0.303	0.303
CNC1(C#N)CCSC1 + chlorine, ClCl -> CNC1(C#N)CCSC1Cl + hydrogen chloride, Cl	chlorination of a saturated carbon	-1.233	-1.191
CNC1(C#N)CCSC1 + chlorine, ClCl -> N#CC1(NCCl)CCSC1 + hydrogen chloride, Cl	chlorination of a saturated carbon	-1.331	-1.289
CNC1(C#N)CCSC1 + water, O -> CNC1(C(N)=O)CCSC1	addition of water to the C≡N bond	-0.941	-0.424
CC(=O)OCCCBr + methane, C -> ethane, CC + O=COCCCBr	exchange of groups with methane	0.432	0.416
CC(=O)OCCCBr + ammonia, N -> CC(=O)OCCCN + hydrogen bromide, Br	exchange of bromine for amino	0.250	0.264
CC(=O)OCCCBr + chlorine, ClCl -> CC(=O)OC(Cl)CCBr + hydrogen chloride, Cl	chlorination of a saturated carbon	-1.314	-1.278
CC(=O)OCCCBr -> C=CCOC(C)=O + hydrogen bromide, Br	loss of hydrogen bromide	0.800	0.323